A relaxed molecule, calculated positions (Å). Atoms in no particular order

atom  x (Å)   y (Å)   z (Å)
H1    -1.659  -1.203  -1.609
C2    2.702   -1.443  0.842
H3    -2.480  3.118   -0.364
H4    -2.785  0.367   0.477
C5    1.247   -0.614  -0.851
O6    -1.445  -0.266  -1.645
H7    3.293   -1.226  -1.199
C8    0.474   -0.818  1.417
H9    -2.694  1.989   -1.527
H10   -0.679  2.004   0.587
C11   0.231   -0.469  0.091
H12   -0.316  -0.713  2.144
H13   1.055   -0.352  -1.882
H14   -0.341  1.947   -1.151
H15   1.921   -1.598  2.823
C16   -1.048  1.647   -0.373
C17   1.715   -1.313  1.802
C18   -1.098  0.121   -0.325
O19   -2.077  -0.288  0.580
C20   2.494   -1.103  -0.481
F21   3.903   -1.922  1.208
N22   -2.410  2.132   -0.567

Bonds of each atom but hydrogen, with their lengths:
C2: C17 1.383, C20 1.382, F21 1.344
C5: C11 1.393, H13 1.081, C20 1.390
O6: H1 0.962, C18 1.419
C8: C11 1.393, H12 1.079, C17 1.390
C11: C5 1.393, C8 1.393, C18 1.512
C16: H10 1.089, H14 1.093, C18 1.528, N22 1.459
C17: C2 1.383, C8 1.390, H15 1.080
C18: O6 1.419, C11 1.512, C16 1.528, O19 1.395
O19: H4 0.970, C18 1.395
C20: C2 1.382, C5 1.390, H7 1.081
F21: C2 1.344
N22: H3 1.009, H9 1.011, C16 1.459

Aromatic bonds: C2:C17, C2:C20, C5:C11, C5:C20, C8:C11, C8:C17

SMILES: NCC(O)(O)c1ccc(F)cc1

Atoms in the order of the SMILES: N22, C16, C18, O19, O6, C11, C5, C20, C2, F21, C17, C8